Computed effects of one substituent (gas phase, 298.15 K, ±2 kJ/mol)

**Addition of methanol to the carbonyl group with CO**

substituent: molecule, product, reaction enthalpy (kJ/mol)
H: C=C(C)CC=O, C=C(C)CC(O)OC, -55.6
cyclobutyl: C=C(C)CC(=O)C1CCC1, C=C(C)CC(O)(OC)C1CCC1, -36.4
4-nitrophenyl: C=C(C)CC(=O)c1ccc([N+](=O)[O-])cc1, C=C(C)CC(O)(OC)c1ccc([N+](=O)[O-])cc1, -45.1
cyclopropyl: C=C(C)CC(=O)C1CC1, C=C(C)CC(O)(OC)C1CC1, -24.1
ethynyl: C#CC(=O)CC(=C)C, C#CC(O)(CC(=C)C)OC, -42.0
fluoromethyl: C=C(C)CC(=O)CF, C=C(C)CC(O)(CF)OC, -45.5
vinyl: C=CC(=O)CC(=C)C, C=CC(O)(CC(=C)C)OC, -35.2

**Bond dissociation enthalpy**

substituent: molecule, product, bond dissociation enthalpy (kJ/mol)
hydroxymethyl: NCc1cccc2ccc(CO)cc12, NCc1cc[c]c2ccc(CO)cc12 + [H], 473.4
acetoxy: CC(=O)Oc1ccc2cccc(CN)c2c1, CC(=O)Oc1ccc2[c]ccc(CN)c2c1 + [H], 473.8
carbamoyl: NCc1cccc2ccc(C(N)=O)cc12, NCc1cc[c]c2ccc(C(N)=O)cc12 + [H], 474.1
formyl: NCc1cccc2ccc(C=O)cc12, NCc1cc[c]c2ccc(C=O)cc12 + [H], 474.8
trifluoromethyl: NCc1cccc2ccc(C(F)(F)F)cc12, NCc1cc[c]c2ccc(C(F)(F)F)cc12 + [H], 474.4
ethynyl: C#Cc1ccc2cccc(CN)c2c1, C#Cc1ccc2[c]ccc(CN)c2c1 + [H], 474.2
acetyl: CC(=O)c1ccc2cccc(CN)c2c1, CC(=O)c1ccc2[c]ccc(CN)c2c1 + [H], 474.2
cyano: N#Cc1ccc2cccc(CN)c2c1, N#Cc1ccc2[c]ccc(CN)c2c1 + [H], 474.8
nitro: NCc1cccc2ccc([N+](=O)[O-])cc12, NCc1cc[c]c2ccc([N+](=O)[O-])cc12 + [H], 475.0
methylthio: CSc1ccc2cccc(CN)c2c1, CSc1ccc2[c]ccc(CN)c2c1 + [H], 473.2
aminomethyl: NCc1ccc2cccc(CN)c2c1, NCc1ccc2[c]ccc(CN)c2c1 + [H], 473.4
carboxy: NCc1cccc2ccc(C(=O)O)cc12, NCc1cc[c]c2ccc(C(=O)O)cc12 + [H], 474.7
acetamido: CC(=O)Nc1ccc2cccc(CN)c2c1, CC(=O)Nc1ccc2[c]ccc(CN)c2c1 + [H], 473.3
chloro: NCc1cccc2ccc(Cl)cc12, NCc1cc[c]c2ccc(Cl)cc12 + [H], 473.8
methyl: Cc1ccc2cccc(CN)c2c1, Cc1ccc2[c]ccc(CN)c2c1 + [H], 473.3
fluoro: NCc1cccc2ccc(F)cc12, NCc1cc[c]c2ccc(F)cc12 + [H], 473.5
dimethylamino: CN(C)c1ccc2cccc(CN)c2c1, CN(C)c1ccc2[c]ccc(CN)c2c1 + [H], 472.7
tert-butyl: CC(C)(C)c1ccc2cccc(CN)c2c1, CC(C)(C)c1ccc2[c]ccc(CN)c2c1 + [H], 473.4
vinyl: C=Cc1ccc2cccc(CN)c2c1, C=Cc1ccc2[c]ccc(CN)c2c1 + [H], 473.8
cyclopropyl: NCc1cccc2ccc(C3CC3)cc12, NCc1cc[c]c2ccc(C3CC3)cc12 + [H], 472.7

**Proton affinity**

substituent: molecule, product, proton affinity (kJ/mol)
methoxy: COC(O)C(=O)OCO, COC(O)C(=[OH+])OCO, 824.1
bromo: O=C(OCO)C(O)Br, OCOC(=[OH+])C(O)Br, 800.6
isopropyl: CC(C)C(O)C(=O)OCO, CC(C)C(O)C(=[OH+])OCO, 842.4
hydroxy: O=C(OCO)C(O)O, OCOC(=[OH+])C(O)O, 817.4
acetoxy: CC(=O)OC(O)C(=O)OCO, CC(=O)OC(O)C(=[OH+])OCO, 837.2
fluoro: O=C(OCO)C(O)F, OCOC(=[OH+])C(O)F, 790.7
chloro: O=C(OCO)C(O)Cl, OCOC(=[OH+])C(O)Cl, 797.6
nitro: O=C(OCO)C(O)[N+](=O)[O-], O=[N+]([O-])C(O)C(=[OH+])OCO, 779.5
ethyl: CCC(O)C(=O)OCO, CCC(O)C(=[OH+])OCO, 838.1
acetyl: CC(=O)C(O)C(=O)OCO, CC(=O)C(O)C(=[OH+])OCO, 838.0
benzyl: O=C(OCO)C(O)Cc1ccccc1, OCOC(=[OH+])C(O)Cc1ccccc1, 847.1
ethynyl: C#CC(O)C(=O)OCO, C#CC(O)C(=[OH+])OCO, 823.7
phenyl: O=C(OCO)C(O)c1ccccc1, OCOC(=[OH+])C(O)c1ccccc1, 847.9
H: O=C(CO)OCO, OCOC(=[OH+])CO, 823.8
vinyl: C=CC(O)C(=O)OCO, C=CC(O)C(=[OH+])OCO, 834.9
methyl: CC(O)C(=O)OCO, CC(O)C(=[OH+])OCO, 834.6
methoxycarbonyl: COC(=O)C(O)C(=O)OCO, COC(=O)C(O)C(=[OH+])OCO, 841.2
hydroxymethyl: O=C(OCO)C(O)CO, OCOC(=[OH+])C(O)CO, 840.6
tert-butyl: CC(C)(C)C(O)C(=O)OCO, CC(C)(C)C(O)C(=[OH+])OCO, 846.7
methylthio: CSC(O)C(=O)OCO, CSC(O)C(=[OH+])OCO, 832.4